**Reaction energies (calculated, gas phase, 298.15 K, from a machine-learned potential, ±0.6 kcal/mol)**

| reaction | ΔH (kcal/mol) | ΔG (kcal/mol) |
| --- | --- | --- |
| O=C(CCl)COO + O → O=C(CO)COO + Cl | 2.3 | 2.8 |
| O=C(CCl)COO + CN → CN=C(CCl)COO + O | -2.4 | -1.1 |
| O=C(CCl)COO + [H][H] → OOCC(O)CCl | -18.5 | -10.2 |
| O=C(CCl)COO + O → OOCC(O)(O)CCl | -7.4 | 4.2 |
| O=C(CCl)C[N+](=O)[O-] + ClCl → O=C(C[N+](=O)[O-])C(Cl)Cl + Cl | -23.7 | -23.1 |
| O=C(CCl)C[N+](=O)[O-] + C#N → N#CC(O)(CCl)C[N+](=O)[O-] | -13.1 | -1.2 |
| O=C(CCl)C[N+](=O)[O-] + [H][H] → O=[N+]([O-])CC(O)CCl | -22.4 | -13.1 |
| O=C(CCl)C[N+](=O)[O-] + ClCl → O=C(CCl)C(Cl)[N+](=O)[O-] + Cl | -21.7 | -20.9 |
| O=C(CF)CC1CC1 + [H][H] → OC(CF)CC1CC1 | -17.7 | -8.4 |
| O=C(CF)CC1CC1 + O → OC(O)(CF)CC1CC1 | -8.0 | 4.5 |
| O=C(CF)CC1CC1 + CO → COC(O)(CF)CC1CC1 | -11.1 | 2.9 |
| O=C(CF)CC1CC1 + ClCl → O=C(CC1CC1)C(F)Cl + Cl | -28.6 | -27.7 |